Reaction thermochemistry, calculated (gas phase, 298.15 K, ±0.4 to 1 kcal/mol)

reaction: type | heat of reaction (kcal/mol)
- CCCC=COC + hydrogen bromide, Br = CCCC(Br)COC: addition of hydrogen bromide to the C=C bond | -14.7
- CCCC=COC + hydrogen chloride, Cl = CCCC(Cl)COC: addition of hydrogen chloride to the C=C bond | -12.7
- CCCC=COC + chlorine, ClCl = COC=CCCCCl + hydrogen chloride, Cl: chlorination of a saturated carbon | -29.6
- CCCC=COC + water, O = CCCCC(O)OC: addition of water to the C=C bond | -15.2
- C=CCNS(=O)(=O)c1ccccc1 + 1,3-butadiene, C=CC=C = O=S(=O)(NCC1CC=CCC1)c1ccccc1: Diels-Alder reaction with 1,3-butadiene | -40.5
- C=CCNS(=O)(=O)c1ccccc1 + bromine, BrBr = O=S(=O)(NCC(Br)CBr)c1ccccc1: addition of bromine to the C=C bond | -30.2
- C=CCNS(=O)(=O)c1ccccc1 + hydrogen chloride, Cl = CC(Cl)CNS(=O)(=O)c1ccccc1: addition of hydrogen chloride to the C=C bond | -18.9
- C=CCNS(=O)(=O)c1ccccc1 + methane, C = ethylene, C=C + CCNS(=O)(=O)c1ccccc1: exchange of groups with methane | 4.4
- C#CC(C)(C)CS(C)(=O)=O + methane, C = tert-butylacetylene, C#CC(C)(C)C + dimethyl sulfone, CS(C)(=O)=O: exchange of groups with methane | 0.3
- C#CC(C)(C)CS(C)(=O)=O + methane, C = propyne, C#CC + CC(C)CS(C)(=O)=O: exchange of groups with methane | 1.6
- C#CC(C)(C)CS(C)(=O)=O + chlorine, ClCl = C#CC(C)(C)C(Cl)S(C)(=O)=O + hydrogen chloride, Cl: chlorination of a saturated carbon | -24.1
- C#CC(C)(C)CS(C)(=O)=O + hydrogen, [H][H] = C=CC(C)(C)CS(C)(=O)=O: hydrogenation of the C#C bond to C=C | -40.6
- N#CCO[SiH3] + chlorine, ClCl = N#CC(Cl)O[SiH3] + hydrogen chloride, Cl: chlorination of a saturated carbon | -26.5
- N#CCO[SiH3] + methane, C = hydrogen cyanide, C#N + CCO[SiH3]: exchange of groups with methane | 3.4
- N#CCO[SiH3] + water, O = NC(=O)CO[SiH3]: addition of water to the C≡N bond | -23.3
- N#CCO[SiH3] + methane, C = acetonitrile, CC#N + CO[SiH3]: exchange of groups with methane | -1.4
- C=CCCCN(C)C + hydrogen chloride, Cl = CC(Cl)CCCN(C)C: addition of hydrogen chloride to the C=C bond | -18.7
- C=CCCCN(C)C + hydrogen, [H][H] = CCCCCN(C)C: hydrogenation of the C=C bond | -29.6
- C=CCCCN(C)C + bromine, BrBr = CN(C)CCCC(Br)CBr: addition of bromine to the C=C bond | -30.5
- C=CCCCN(C)C + hydrogen bromide, Br = CC(Br)CCCN(C)C: addition of hydrogen bromide to the C=C bond | -20.0
- c1ccc(Cc2cocc2C2CC2)cc1 + chlorine, ClCl = ClC1CC1c1cocc1Cc1ccccc1 + hydrogen chloride, Cl: chlorination of a saturated carbon | -28.8
- c1ccc(Cc2cocc2C2CC2)cc1 + methane, C = toluene, Cc1ccccc1 + Cc1cocc1C1CC1: exchange of groups with methane | 3.5
- c1ccc(Cc2cocc2C2CC2)cc1 + chlorine, ClCl = Clc1cccc(Cc2cocc2C2CC2)c1 + hydrogen chloride, Cl: chlorination of the aromatic ring | -29.8
- c1ccc(Cc2cocc2C2CC2)cc1 + nitric acid, O[N+](=O)[O-] = O=[N+]([O-])c1ccccc1Cc1cocc1C1CC1 + water, O: nitration of the aromatic ring with nitric acid | -28.7
- CSC(=O)C(=O)c1ccc(C#N)cc1 + hydrogen, [H][H] = CSC(=O)C(O)c1ccc(C#N)cc1: hydrogenation of the C=O bond | -19.7
- CSC(=O)C(=O)c1ccc(C#N)cc1 + methylamine, CN = CN=C(C(=O)SC)c1ccc(C#N)cc1 + water, O: imine formation with methylamine | -4.4
- CSC(=O)C(=O)c1ccc(C#N)cc1 + nitric acid, O[N+](=O)[O-] = CSC(=O)C(=O)c1ccc(C#N)cc1[N+](=O)[O-] + water, O: nitration of the aromatic ring with nitric acid | -24.6
- CSC(=O)C(=O)c1ccc(C#N)cc1 + chlorine, ClCl = CSC(=O)C(=O)c1ccc(C#N)c(Cl)c1 + hydrogen chloride, Cl: chlorination of the aromatic ring | -26.7
- CC(=O)c1ccc2ccc(F)cc2n1 + hydroxylamine, NO = CC(=NO)c1ccc2ccc(F)cc2n1 + water, O: oxime formation | -11.6
- CC(=O)c1ccc2ccc(F)cc2n1 + nitric acid, O[N+](=O)[O-] = CC(=O)c1nc2cc(F)ccc2cc1[N+](=O)[O-] + water, O: nitration of the aromatic ring with nitric acid | -21.5
- CC(=O)c1ccc2ccc(F)cc2n1 + methane, C = ethane, CC + O=Cc1ccc2ccc(F)cc2n1: exchange of groups with methane | 10.0
- CC(=O)c1ccc2ccc(F)cc2n1 + hydrogen, [H][H] = CC(O)c1ccc2ccc(F)cc2n1: hydrogenation of the C=O bond | -14.9